Reaction enthalpies from bond strengths (computed, isolated molecules, 298.15 K, bond dissociation enthalpies in kcal/mol, machine-learned potential, ±0.5 kcal/mol)

COC(=O)C(O)C(=O)Cc1ccc(Cl)cc1 + Cl (hydrogen chloride) -> COC(=O)C(O)C(=O)CCl + Clc1ccccc1 (chlorobenzene); broken C-C in COC(=O)C(O)C(=O)Cc1ccc(Cl)cc1 98.5, Cl-H in Cl (hydrogen chloride) 103.0; formed C-Cl in COC(=O)C(O)C(=O)CCl 75.3, C-H in Clc1ccccc1 (chlorobenzene) 113.4; ΔH 201.5 - 188.7 = 12.8 kcal/mol

COC(O)C(C)=O + ClCl (chlorine) -> Cl (hydrogen chloride) + CC(=O)C(O)OCCl; broken H-C in COC(O)C(C)=O 97.6, Cl-Cl in ClCl (chlorine) 57.8; formed H-Cl in Cl (hydrogen chloride) 103.0, C-Cl in CC(=O)C(O)OCCl 84.3; ΔH 155.4 - 187.3 = -31.9 kcal/mol

COCCC(=O)C(O)CF + S (hydrogen sulfide) -> O=C(S)C(O)CF + CCOC; broken C-C in COCCC(=O)C(O)CF 88.3, S-H in S (hydrogen sulfide) 90.9; formed C-S in O=C(S)C(O)CF 75.5, C-H in CCOC 102.5; ΔH 179.2 - 178.0 = 1.2 kcal/mol